## Enthalpies of homolysis of CCC1CCN(C(N)=O)C(=O)C1 (computed, isolated molecules, 298.15 K, machine-learned potential, ±0.5 kcal/mol)

bond,radicals formed,enthalpy of homolysis (kcal/mol)
C-C,ethyl radical ([CH2]C) + NC(=O)N1CC[CH]CC1=O,86.5
C-C,methyl radical ([CH3]) + [CH2]C1CCN(C(N)=O)C(=O)C1,90.0
C-H,CCC1[CH]C(=O)N(C(N)=O)CC1 + hydrogen atom ([H]),92.4
C-H,CCC1C[CH]N(C(N)=O)C(=O)C1 + hydrogen atom ([H]),94.0
C-H,CC[C]1CCN(C(N)=O)C(=O)C1 + hydrogen atom ([H]),95.9
C-H,CCC1[CH]CN(C(N)=O)C(=O)C1 + hydrogen atom ([H]),98.9
C-H,C[CH]C1CCN(C(N)=O)C(=O)C1 + hydrogen atom ([H]),99.0
C-N,CCC1CC[N]C(=O)C1 + N[C]=O,100.1
C-H,[CH2]CC1CCN(C(N)=O)C(=O)C1 + hydrogen atom ([H]),101.2
C-N,CCC1CCN([C]=O)C(=O)C1 + amino radical ([NH2]),103.4
N-H,CCC1CCN(C([NH])=O)C(=O)C1 + hydrogen atom ([H]),113.7